## Calculated reaction energies (isolated molecules, 298.15 K, machine-learned potential, ±0.02 eV)

reaction	type	reaction enthalpy (eV)
CC(=O)OC(C)=S + chlorine (ClCl) = CC(=S)OC(=O)CCl + hydrogen chloride (Cl)	chlorination of a saturated carbon	-0.935
CC(=O)OC(C)=S + methane (C) = ethane (CC) + CC(=O)OC=S	exchange of groups with methane	0.242
CC(=O)OC(C)=S + chlorine (ClCl) = CC(=O)OC(=S)CCl + hydrogen chloride (Cl)	chlorination of a saturated carbon	-1.074
CC(=O)OC(C)=S + methane (C) = ethane (CC) + CC(=S)OC=O	exchange of groups with methane	0.364